Reaction enthalpies from bond strengths, calculated (gas phase, 298.15 K, bond dissociation enthalpies in kJ/mol, ±3 kJ/mol)

CNC(N)=C(OC(=O)c1ncsn1)C(F)F + hydrogen chloride, Cl → CNC(N)=C(OC(=O)c1ncsn1)C(F)(F)Cl + hydrogen, [H][H]
Broken: C-H in CNC(N)=C(OC(=O)c1ncsn1)C(F)F 397.5, Cl-H in hydrogen chloride, Cl 431.1
Formed: C-Cl in CNC(N)=C(OC(=O)c1ncsn1)C(F)(F)Cl 326.3, H-H in hydrogen, [H][H] 435.4
ΔH = 828.6 - 761.7 = 66.9 kJ/mol